Computed heats of reaction (isolated molecules, 298.15 K, machine-learned potential, ±0.8 kcal/mol):

| reaction | type | heat of reaction (kcal/mol) | ΔG (kcal/mol) |
| --- | --- | --- | --- |
| CN(C=O)C(Cl)c1ccc(F)cc1 + Cl = CN(C=O)Cc1ccc(F)cc1 + ClCl | reverse of the chlorination of a saturated carbon | 29.0 | 28.2 |